## Heats of reaction (computed, isolated molecules, 298.15 K, ±0.8 kcal/mol)

| reaction | ΔH (kcal/mol) |
| --- | --- |
| O=Cc1ccc2ccc(C(=O)O)nc2c1 + CO = COC(O)c1ccc2ccc(C(=O)O)nc2c1 | -8.9 |
| O=Cc1ccc2ccc(C(=O)O)nc2c1 + O = O=C(O)c1ccc2ccc(C(O)O)cc2n1 | -4.2 |
| O=Cc1ccc2ccc(C(=O)O)nc2c1 = O=Cc1ccc2cccnc2c1 + O=C=O | -3.5 |
| O=Cc1ccc2ccc(C(=O)O)nc2c1 + OO = O=C(O)c1ccc2ccc(C(=O)O)nc2c1 + O | -87.0 |
| O=Cc1ccc2ccc(C(F)(F)F)nc2c1 + C = C=O + Cc1ccc2ccc(C(F)(F)F)nc2c1 | 11.3 |
| O=Cc1ccc2ccc(C(F)(F)F)nc2c1 + CO = COC(O)c1ccc2ccc(C(F)(F)F)nc2c1 | -8.7 |
| O=Cc1ccc2ccc(C(F)(F)F)nc2c1 + CN = CN=Cc1ccc2ccc(C(F)(F)F)nc2c1 + O | -6.3 |
| O=Cc1ccc2ccc(C(F)(F)F)nc2c1 + ClCl = O=Cc1ccc2cc(Cl)c(C(F)(F)F)nc2c1 + Cl | -24.9 |
| O=Cc1ccc2ccc(C=O)nc2c1 + ClCl = O=Cc1ccc2c(Cl)cc(C=O)nc2c1 + Cl | -28.4 |
| O=Cc1ccc2ccc(C=O)nc2c1 + CO = COC(O)c1ccc2ccc(C=O)cc2n1 | -11.5 |
| O=Cc1ccc2ccc(C=O)nc2c1 + CN = CN=Cc1ccc2ccc(C=O)nc2c1 + O | -6.1 |
| O=Cc1ccc2ccc(C=O)nc2c1 + C = C=O + Cc1ccc2ccc(C=O)cc2n1 | 9.9 |
| O=Cc1ccc2ccc(F)cc2n1 + O[N+](=O)[O-] = O=Cc1ccc2ccc(F)c([N+](=O)[O-])c2n1 + O | -19.4 |
| O=Cc1ccc2ccc(F)cc2n1 + NO = ON=Cc1ccc2ccc(F)cc2n1 + O | -13.9 |
| O=Cc1ccc2ccc(F)cc2n1 + OO = O=C(O)c1ccc2ccc(F)cc2n1 + O | -87.8 |
| O=Cc1ccc2ccc(F)cc2n1 + CN = CN=Cc1ccc2ccc(F)cc2n1 + O | -6.8 |
| O=Cc1ccc2ccc(O)nc2c1 + O[N+](=O)[O-] = O=Cc1ccc2c([N+](=O)[O-])cc(O)nc2c1 + O | -23.4 |
| O=Cc1ccc2ccc(O)nc2c1 + CN = CN=Cc1ccc2ccc(O)nc2c1 + O | -4.4 |
| O=Cc1ccc2ccc(O)nc2c1 + ClCl = O=Cc1ccc2c(Cl)cc(O)nc2c1 + Cl | -28.5 |
| O=Cc1ccc2ccc(O)nc2c1 + CO = COC(O)c1ccc2ccc(O)nc2c1 | -8.1 |
| O=Cc1ccc2ccc(S)nc2c1 + C#N = N#CC(O)c1ccc2ccc(S)nc2c1 | -8.8 |
| O=Cc1ccc2ccc(S)nc2c1 + ClCl = O=Cc1ccc2c(Cl)cc(S)nc2c1 + Cl | -28.6 |
| O=Cc1ccc2ccc(S)nc2c1 + ClCl = O=Cc1cc(Cl)c2ccc(S)nc2c1 + Cl | -28.7 |
| O=Cc1ccc2ccc(S)nc2c1 + O[N+](=O)[O-] = O=Cc1ccc2c([N+](=O)[O-])cc(S)nc2c1 + O | -23.4 |
| O=Cc1ccc2ccc([N+](=O)[O-])cc2n1 + ClCl = O=Cc1ccc2cc(Cl)c([N+](=O)[O-])cc2n1 + Cl | -21.7 |
| O=Cc1ccc2ccc([N+](=O)[O-])cc2n1 + CN = CN=Cc1ccc2ccc([N+](=O)[O-])cc2n1 + O | -7.5 |
| O=Cc1ccc2ccc([N+](=O)[O-])cc2n1 + O = O=[N+]([O-])c1ccc2ccc(C(O)O)nc2c1 | -6.6 |
| O=Cc1ccc2ccc([N+](=O)[O-])cc2n1 + ClCl = O=Cc1cc(Cl)c2ccc([N+](=O)[O-])cc2n1 + Cl | -28.3 |
| O=Cc1ccc2ccc([N+](=O)[O-])nc2c1 + ClCl = O=Cc1ccc2cc(Cl)c([N+](=O)[O-])nc2c1 + Cl | -23.0 |
| O=Cc1ccc2ccc([N+](=O)[O-])nc2c1 + C#N = N#CC(O)c1ccc2ccc([N+](=O)[O-])nc2c1 | -8.3 |
| O=Cc1ccc2ccc([N+](=O)[O-])nc2c1 + O[N+](=O)[O-] = O=Cc1ccc2cc([N+](=O)[O-])c([N+](=O)[O-])nc2c1 + O | -18.8 |
| O=Cc1ccc2ccc([N+](=O)[O-])nc2c1 + CO = COC(O)c1ccc2ccc([N+](=O)[O-])nc2c1 | -9.0 |
| O=Cc1ccc2ccccc2n1 + C = C=O + Cc1ccc2ccccc2n1 | 10.7 |
| O=Cc1ccc2ccccc2n1 + CO = COC(O)c1ccc2ccccc2n1 | -11.3 |
| O=Cc1ccc2ccccc2n1 + NO = ON=Cc1ccc2ccccc2n1 + O | -13.7 |
| O=Cc1ccc2ccccc2n1 + CN = CN=Cc1ccc2ccccc2n1 + O | -6.5 |
| O=[N+]([O-])c1ccc2ccc(Br)cc2n1 + ClCl = O=[N+]([O-])c1cc(Cl)c2ccc(Br)cc2n1 + Cl | -28.1 |
| O=[N+]([O-])c1ccc2ccc(Br)cc2n1 + O[N+](=O)[O-] = O=[N+]([O-])c1cc([N+](=O)[O-])c2ccc(Br)cc2n1 + O | -22.2 |
| O=[N+]([O-])c1ccc2ccc(Br)cc2n1 + ClCl = O=[N+]([O-])c1nc2cc(Br)ccc2cc1Cl + Cl | -23.1 |
| O=[N+]([O-])c1ccc2ccc(Br)cc2n1 + O[N+](=O)[O-] = O=[N+]([O-])c1ccc2ccc(Br)c([N+](=O)[O-])c2n1 + O | -19.5 |
| O=[N+]([O-])c1ccc2ccc(C3CC3)nc2c1 + 3 [H][H] = Nc1ccc2ccc(C3CC3)nc2c1 + 2 O | -110.5 |
| O=[N+]([O-])c1ccc2ccc(C3CC3)nc2c1 + ClCl = O=[N+]([O-])c1ccc2ccc(C3CC3Cl)nc2c1 + Cl | -27.9 |
| O=[N+]([O-])c1ccc2ccc(C3CC3)nc2c1 + ClCl = O=[N+]([O-])c1ccc2ccc(C3(Cl)CC3)nc2c1 + Cl | -27.5 |
| O=[N+]([O-])c1ccc2ccc(C3CC3)nc2c1 + ClCl = O=[N+]([O-])c1ccc2cc(Cl)c(C3CC3)nc2c1 + Cl | -27.6 |
| O=[N+]([O-])c1ccc2ccc(Cl)cc2n1 + O[N+](=O)[O-] = O=[N+]([O-])c1ccc2ccc(Cl)c([N+](=O)[O-])c2n1 + O | -19.3 |
| O=[N+]([O-])c1ccc2ccc(Cl)cc2n1 + O[N+](=O)[O-] = O=[N+]([O-])c1cc([N+](=O)[O-])c2ccc(Cl)cc2n1 + O | -22.2 |
| O=[N+]([O-])c1ccc2ccc(Cl)cc2n1 + ClCl = O=[N+]([O-])c1ccc2cc(Cl)c(Cl)cc2n1 + Cl | -26.3 |
| O=[N+]([O-])c1ccc2ccc(Cl)cc2n1 + ClCl = O=[N+]([O-])c1ccc2ccc(Cl)c(Cl)c2n1 + Cl | -24.8 |